## Conformers, computed (gas phase, atoms numbered as in the SMILES, hydrogens last, ±0.1 kcal/mol)

### Cc1ccc(N(C(=O)O)c2ccccc2)cc1

conformer,shape,energy above the lowest (kcal/mol)
1,C4-C5-N6-C7 62°; C5-N6-C7-O8 -177°; N6-C7-O9-H23 180°; C5-N6-C10-C11 -138°,0.00
2,C4-C5-N6-C7 -2°; C5-N6-C7-O8 0°; N6-C7-O9-H23 180°; C5-N6-C10-C11 -87°,1.10
3,C4-C5-N6-C7 -118°; C5-N6-C7-O8 -173°; N6-C7-O9-H23 1°; C5-N6-C10-C11 36°,3.43
4,C4-C5-N6-C7 141°; C5-N6-C7-O8 -7°; N6-C7-O9-H23 -1°; C5-N6-C10-C11 119°,3.76

### Cc1ccc(N(C=O)C(=O)O)cc1

conformer,shape,energy above the lowest (kcal/mol)
1,C4-C5-N6-C7 -60°; C5-N6-C7-O8 178°; C5-N6-C9-O10 1°; N6-C9-O11-H20 1°; hydrogen bond O11-H···O8 1.65 Å,0.00
2,C4-C5-N6-C7 -74°; C5-N6-C7-O8 0°; C5-N6-C9-O10 179°; N6-C9-O11-H20 -180°,1.97
3,C4-C5-N6-C7 114°; C5-N6-C7-O8 0°; C5-N6-C9-O10 0°; N6-C9-O11-H20 180°,2.75
4,C4-C5-N6-C7 -103°; C5-N6-C7-O8 0°; C5-N6-C9-O10 -179°; N6-C9-O11-H20 0°,4.43
5,C4-C5-N6-C7 115°; C5-N6-C7-O8 175°; C5-N6-C9-O10 -2°; N6-C9-O11-H20 -180°,6.65

### Cc1ccc(N(S)C(=O)O)cc1

conformer,shape,energy above the lowest (kcal/mol)
1,C4-C5-N6-S7 55°; C5-N6-S7-H18 85°; C5-N6-C8-O9 4°; N6-C8-O10-H19 -179°,0.00
2,C4-C5-N6-S7 -78°; C5-N6-S7-H18 95°; C5-N6-C8-O9 -175°; N6-C8-O10-H19 -179°,0.22
3,C4-C5-N6-S7 -50°; C5-N6-S7-H18 90°; C5-N6-C8-O9 0°; N6-C8-O10-H19 -1°,1.19
4,C4-C5-N6-S7 73°; C5-N6-S7-H18 89°; C5-N6-C8-O9 -169°; N6-C8-O10-H19 0°,3.17

### Cc1ccc(NC(=O)O)cc1

conformer,shape,energy above the lowest (kcal/mol)
1,C4-C5-N6-C7 1°; C5-N6-C7-O8 0°; N6-C7-O9-H18 -180°,0.00
2,C4-C5-N6-C7 -179°; C5-N6-C7-O8 179°; N6-C7-O9-H18 180°,2.53
3,C4-C5-N6-C7 1°; C5-N6-C7-O8 -1°; N6-C7-O9-H18 1°,7.98

### N#CCN(C(=O)O)C1CCC1

conformer,shape,energy above the lowest (kcal/mol)
1,C2-C3-N4-C5 -94°; C3-N4-C5-O6 -15°; N4-C5-O7-H14 178°; C3-N4-C8-C9 148°,0.00
2,C2-C3-N4-C5 80°; C3-N4-C5-O6 -175°; N4-C5-O7-H14 180°; C3-N4-C8-C9 -63°,0.04
3,C2-C3-N4-C5 -82°; C3-N4-C5-O6 162°; N4-C5-O7-H14 -179°; C3-N4-C8-C9 48°,0.45
4,C2-C3-N4-C5 -95°; C3-N4-C5-O6 173°; N4-C5-O7-H14 -179°; C3-N4-C8-C9 20°,0.51
5,C2-C3-N4-C5 -105°; C3-N4-C5-O6 -6°; N4-C5-O7-H14 179°; C3-N4-C8-C9 135°,1.01

### N#CCN(C(=O)O)c1ccc(N)cc1

conformer,shape,energy above the lowest (kcal/mol)
1,C2-C3-N4-C5 -101°; C3-N4-C5-O6 -3°; N4-C5-O7-H17 179°; C3-N4-C8-C9 97°; C10-C11-N12-H20 159°,0.00
2,C2-C3-N4-C5 -101°; C3-N4-C5-O6 -3°; N4-C5-O7-H17 179°; C3-N4-C8-C9 94°; C10-C11-N12-H20 -158°,0.00
3,C2-C3-N4-C5 80°; C3-N4-C5-O6 -176°; N4-C5-O7-H17 -180°; C3-N4-C8-C9 44°; C10-C11-N12-H20 27°,1.19
4,C2-C3-N4-C5 -79°; C3-N4-C5-O6 176°; N4-C5-O7-H17 180°; C3-N4-C8-C9 137°; C10-C11-N12-H20 -157°,1.40
5,C2-C3-N4-C5 -102°; C3-N4-C5-O6 -5°; N4-C5-O7-H17 -3°; C3-N4-C8-C9 -86°; C10-C11-N12-H20 24°,2.75